# Enthalpies of isomers of C6H9N3O2S (calculated, isolated molecules, 298.15 K, ±0.5 kcal/mol)

isomer	enthalpy above the lowest of these (kcal/mol)
CC(=O)N[C@H](C)Oc1csnn1	32.6
CCOc1nsc(N)c1C(N)=O	0.0
NNc1ccccc1S(N)(=O)=O	39.1